Calculated bond lengths and angles (isolated molecules, atoms numbered as in the SMILES, hydrogens last)

C=CCc1cccc(N(C)[C@H]2SCC[C@@H](C(O)(F)F)[C@@H]2F)c1NO:

{"bond": "C1=C2", "length_angstrom": 1.332}
{"bond": "C2-C3", "length_angstrom": 1.502}
{"bond": "C3-C4", "length_angstrom": 1.509}
{"bond": "C4:C5", "length_angstrom": 1.391}
{"bond": "C5:C6", "length_angstrom": 1.389}
{"bond": "C6:C7", "length_angstrom": 1.387}
{"bond": "C7:C8", "length_angstrom": 1.394}
{"bond": "C8-N9", "length_angstrom": 1.438}
{"bond": "N9-C10", "length_angstrom": 1.460}
{"bond": "N9-C11", "length_angstrom": 1.449}
{"bond": "C11-S12", "length_angstrom": 1.835}
{"bond": "S12-C13", "length_angstrom": 1.802}
{"bond": "C13-C14", "length_angstrom": 1.516}
{"bond": "C14-C15", "length_angstrom": 1.531}
{"bond": "C15-C16", "length_angstrom": 1.524}
{"bond": "C16-O17", "length_angstrom": 1.349}
{"bond": "C16-F18", "length_angstrom": 1.363}
{"bond": "C16-F19", "length_angstrom": 1.368}
{"bond": "C15-C20", "length_angstrom": 1.530}
{"bond": "C20-F21", "length_angstrom": 1.395}
{"bond": "C8:C22", "length_angstrom": 1.404}
{"bond": "C22-N23", "length_angstrom": 1.415}
{"bond": "N23-O24", "length_angstrom": 1.446}
{"bond": "C22:C4", "length_angstrom": 1.402}
{"bond": "C20-C11", "length_angstrom": 1.525}

{"angle": "C1-C2-C3", "value_degrees": 123.8}
{"angle": "C2-C3-C4", "value_degrees": 112.3}
{"angle": "C3-C4-C5", "value_degrees": 119.4}
{"angle": "C3-C4-C22", "value_degrees": 121.6}
{"angle": "C5-C4-C22", "value_degrees": 118.9}
{"angle": "C4-C5-C6", "value_degrees": 121.2}
{"angle": "C5-C6-C7", "value_degrees": 119.7}
{"angle": "C6-C7-C8", "value_degrees": 120.3}
{"angle": "C7-C8-N9", "value_degrees": 121.4}
{"angle": "C7-C8-C22", "value_degrees": 119.6}
{"angle": "N9-C8-C22", "value_degrees": 119.0}
{"angle": "C8-N9-C10", "value_degrees": 113.5}
{"angle": "C8-N9-C11", "value_degrees": 116.3}
{"angle": "C10-N9-C11", "value_degrees": 112.1}

C=CCc1cccc2[nH]ccc12:

{"bond": "C1=C2", "length_angstrom": 1.331}
{"bond": "C2-C3", "length_angstrom": 1.506}
{"bond": "C3-C4", "length_angstrom": 1.501}
{"bond": "C4:C5", "length_angstrom": 1.385}
{"bond": "C5:C6", "length_angstrom": 1.407}
{"bond": "C6:C7", "length_angstrom": 1.382}
{"bond": "C7:C8", "length_angstrom": 1.396}
{"bond": "C8:N9", "length_angstrom": 1.374}
{"bond": "N9:C10", "length_angstrom": 1.377}
{"bond": "C10:C11", "length_angstrom": 1.366}
{"bond": "C11:C12", "length_angstrom": 1.434}
{"bond": "C12:C4", "length_angstrom": 1.407}
{"bond": "C12:C8", "length_angstrom": 1.410}

{"angle": "C1-C2-C3", "value_degrees": 125.7}
{"angle": "C2-C3-C4", "value_degrees": 114.8}
{"angle": "C3-C4-C5", "value_degrees": 121.8}
{"angle": "C3-C4-C12", "value_degrees": 120.7}
{"angle": "C5-C4-C12", "value_degrees": 117.6}
{"angle": "C4-C5-C6", "value_degrees": 121.9}
{"angle": "C5-C6-C7", "value_degrees": 121.3}
{"angle": "C6-C7-C8", "value_degrees": 117.0}
{"angle": "C7-C8-N9", "value_degrees": 130.1}
{"angle": "C7-C8-C12", "value_degrees": 122.5}
{"angle": "N9-C8-C12", "value_degrees": 107.4}
{"angle": "C8-N9-C10", "value_degrees": 109.2}
{"angle": "N9-C10-C11", "value_degrees": 109.6}
{"angle": "C10-C11-C12", "value_degrees": 106.9}

C=CCc1ccn(C#N)n1:

{"bond": "C1=C2", "length_angstrom": 1.331}
{"bond": "C2-C3", "length_angstrom": 1.500}
{"bond": "C3-C4", "length_angstrom": 1.495}
{"bond": "C4:C5", "length_angstrom": 1.424}
{"bond": "C5:C6", "length_angstrom": 1.362}
{"bond": "C6:N7", "length_angstrom": 1.371}
{"bond": "N7-C8", "length_angstrom": 1.344}
{"bond": "C8#N9", "length_angstrom": 1.158}
{"bond": "N7:N10", "length_angstrom": 1.367}
{"bond": "N10:C4", "length_angstrom": 1.320}

{"angle": "C1-C2-C3", "value_degrees": 124.0}
{"angle": "C2-C3-C4", "value_degrees": 111.8}
{"angle": "C3-C4-C5", "value_degrees": 127.7}
{"angle": "C3-C4-N10", "value_degrees": 120.5}
{"angle": "C5-C4-N10", "value_degrees": 111.8}
{"angle": "C4-C5-C6", "value_degrees": 105.4}
{"angle": "C5-C6-N7", "value_degrees": 106.1}
{"angle": "C6-N7-C8", "value_degrees": 126.8}
{"angle": "C6-N7-N10", "value_degrees": 112.5}
{"angle": "C8-N7-N10", "value_degrees": 120.6}
{"angle": "N7-C8-N9", "value_degrees": 178.1}
{"angle": "N7-N10-C4", "value_degrees": 104.2}